# Deprotonation enthalpies of C=Cc1c[nH]c(O)n1, computed (isolated molecules, 298.15 K, ±1.9 kJ/mol)

| ion formed | atom | deprotonation enthalpy (kJ/mol) |
| --- | --- | --- |
| C=Cc1c[nH]c([O-])n1 | O | 1426 |
| C=Cc1c[n-]c(O)n1 | N | 1434 |